Geometry of COc1ccc([C@@H](CC(C)C)N=O)cc1, C12H17NO2, calculated (isolated molecules, Å, at the energy minimum):

Rotational constants (GHz): 0.879, 0.328, 0.281

32
C12H17NO2
C -2.5726 0.3064 -0.3241
C -1.6421 0.1437 1.8952
C 2.4178 -1.5898 -2.3379
C 1.6481 0.6447 -1.5477
C 1.0297 1.5045 -0.4439
C 2.9001 -0.8947 0.0200
H 2.5869 1.1093 -1.8644
H 2.5185 -0.4175 0.9219
C -0.4398 0.6548 1.4048
H 2.5839 -2.6350 -2.0775
H 0.9789 0.6594 -2.4114
H 1.7317 1.6578 0.3769
C -1.3718 0.8017 -0.7952
H 3.8439 -0.4129 -0.2441
N 0.7763 2.8430 -1.0715
C 1.9115 -0.8024 -1.1360
H -3.4206 0.1724 -0.9800
C -0.2816 0.9785 0.0651
C -2.7122 -0.0310 1.0250
H -3.9624 0.0030 3.3962
H 3.1117 -1.9360 0.2618
H 3.3645 -1.1798 -2.6952
H 0.9615 -1.2380 -0.8135
H 1.7049 -1.5549 -3.1616
H -5.1211 -1.2209 2.8354
H -3.4107 -1.6538 3.0431
O -3.9282 -0.5156 1.3869
O 1.5123 3.7078 -0.6654
H 0.3875 0.7963 2.0886
H -1.7252 -0.1038 2.9418
C -4.1013 -0.8627 2.7467
H -1.2803 1.0652 -1.8400